Conformers of CC(=O)OCNC(=O)NCO (computed, gas phase, atoms numbered as in the SMILES, hydrogens last, from a machine-learned potential, ±0.4 kJ/mol)

conformer: shape, relative energy (kJ/mol)
1: C1-C2-O4-C5 179°; C2-O4-C5-N6 68°; O4-C5-N6-C7 83°; C5-N6-C7-O8 9°; N6-C7-N9-C10 -171°, 0.0
2: C1-C2-O4-C5 180°; C2-O4-C5-N6 67°; O4-C5-N6-C7 87°; C5-N6-C7-O8 14°; N6-C7-N9-C10 174°; hydrogen bond O11-H···O8 2.30 Å, 1.4
3: C1-C2-O4-C5 -180°; C2-O4-C5-N6 -68°; O4-C5-N6-C7 -89°; C5-N6-C7-O8 -13°; N6-C7-N9-C10 -174°, 1.5
4: C1-C2-O4-C5 -179°; C2-O4-C5-N6 69°; O4-C5-N6-C7 80°; C5-N6-C7-O8 6°; N6-C7-N9-C10 -22°; hydrogen bond N6-H···O11 2.19 Å, 10.5
5: C1-C2-O4-C5 -178°; C2-O4-C5-N6 179°; O4-C5-N6-C7 -84°; C5-N6-C7-O8 -15°; N6-C7-N9-C10 -175°, 14.2